# Bond dissociation enthalpies, calculated (gas phase, 298.15 K, machine-learned potential, ±0.5 kcal/mol)

## O=[N+]([O-])c1ccc(C(=CBr)C2CC2)cc1

bond,radicals formed,bond dissociation enthalpy (kcal/mol)
C-N,O=[N+][O-] + BrC=C(c1cc[c]cc1)C1CC1,73.9
C-Br,[CH]=C(c1ccc([N+](=O)[O-])cc1)C1CC1 + [Br] (bromine atom),80.0
C-H,O=[N+]([O-])c1ccc(C(=CBr)[C]2CC2)cc1 + [H] (hydrogen atom),94.3
C-C,O=[N+]([O-])c1ccc([C]=CBr)cc1 + [CH]1CC1,101.1
C-H,O=[N+]([O-])c1ccc(C(=[C]Br)C2CC2)cc1 + [H] (hydrogen atom),108.2
C-H,O=[N+]([O-])c1ccc(C(=CBr)C2[CH]C2)cc1 + [H] (hydrogen atom),108.5
C-C,O=[N+]([O-])c1cc[c]cc1 + BrC=[C]C1CC1,109.5
C-H,O=[N+]([O-])c1c[c]c(C(=CBr)C2CC2)cc1 + [H] (hydrogen atom),112.3
C-H,O=[N+]([O-])c1[c]cc(C(=CBr)C2CC2)cc1 + [H] (hydrogen atom),115.5

## OC(=COc1ccccc1)C1CC1

bond,radicals formed,bond dissociation enthalpy (kcal/mol)
C-O,[O]C=C(O)C1CC1 + [c]1ccccc1 (phenyl radical),64.7
O-H,[O]C(=COc1ccccc1)C1CC1 + [H] (hydrogen atom),77.0
C-O,[CH]=C(O)C1CC1 + [O]c1ccccc1 (phenoxy radical),82.3
C-H,OC(=COc1ccccc1)[C]1CC1 + [H] (hydrogen atom),98.0
C-H,OC(=COc1ccccc1)C1[CH]C1 + [H] (hydrogen atom),109.0
C-O,[OH] (hydroxyl radical) + [C](=COc1ccccc1)C1CC1,111.1
C-H,OC(=COc1c[c]ccc1)C1CC1 + [H] (hydrogen atom),112.5
C-H,OC(=[C]Oc1ccccc1)C1CC1 + [H] (hydrogen atom),112.6
C-H,OC(=COc1[c]cccc1)C1CC1 + [H] (hydrogen atom),113.5
C-H,OC(=COc1cc[c]cc1)C1CC1 + [H] (hydrogen atom),113.6
C-C,O[C]=COc1ccccc1 + [CH]1CC1,117.1

## OC(=Cc1ccc(F)cc1)C1CC1

bond,radicals formed,bond dissociation enthalpy (kcal/mol)
O-H,[O]C(=Cc1ccc(F)cc1)C1CC1 + [H] (hydrogen atom),72.7
C-H,OC(=Cc1ccc(F)cc1)[C]1CC1 + [H] (hydrogen atom),92.7
C-H,OC(=[C]c1ccc(F)cc1)C1CC1 + [H] (hydrogen atom),106.6
C-O,[OH] (hydroxyl radical) + Fc1ccc(C=[C]C2CC2)cc1,107.0
C-H,OC(=Cc1ccc(F)cc1)C1[CH]C1 + [H] (hydrogen atom),108.9
C-H,OC(=Cc1[c]cc(F)cc1)C1CC1 + [H] (hydrogen atom),109.5
C-C,O[C]=Cc1ccc(F)cc1 + [CH]1CC1,110.9
C-H,OC(=Cc1c[c]c(F)cc1)C1CC1 + [H] (hydrogen atom),114.7
C-C,[CH]=C(O)C1CC1 + Fc1cc[c]cc1,119.3
C-F,OC(=Cc1cc[c]cc1)C1CC1 + [F] (fluorine atom),126.6

## OC(=Cc1ccco1)C1CC1

bond,radicals formed,bond dissociation enthalpy (kcal/mol)
O-H,[O]C(=Cc1ccco1)C1CC1 + [H] (hydrogen atom),72.0
C-H,OC(=Cc1ccco1)[C]1CC1 + [H] (hydrogen atom),93.4
C-H,OC(=[C]c1ccco1)C1CC1 + [H] (hydrogen atom),106.8
C-H,OC(=Cc1ccco1)C1[CH]C1 + [H] (hydrogen atom),108.6
C-O,[OH] (hydroxyl radical) + [C](=Cc1ccco1)C1CC1,111.8
C-C,O[C]=Cc1ccco1 + [CH]1CC1,114.1
C-H,OC(=Cc1c[c]co1)C1CC1 + [H] (hydrogen atom),120.0
C-H,OC(=Cc1cc[c]o1)C1CC1 + [H] (hydrogen atom),120.4
C-H,OC(=Cc1[c]cco1)C1CC1 + [H] (hydrogen atom),120.4
C-C,[CH]=C(O)C1CC1 + [c]1ccco1,131.3

## OC=C(CO)C1CC1

bond,radicals formed,bond dissociation enthalpy (kcal/mol)
C-O,[CH2]C(=CO)C1CC1 + [OH] (hydroxyl radical),80.1
O-H,[O]C=C(CO)C1CC1 + [H] (hydrogen atom),80.4
C-H,O[CH]C(=CO)C1CC1 + [H] (hydrogen atom),82.0
C-H,OC=C(CO)[C]1CC1 + [H] (hydrogen atom),94.3
C-C,OC=[C]C1CC1 + [CH2]O,97.1
O-H,[O]CC(=CO)C1CC1 + [H] (hydrogen atom),103.8
C-H,OC=C(CO)C1[CH]C1 + [H] (hydrogen atom),108.8
C-H,O[C]=C(CO)C1CC1 + [H] (hydrogen atom),111.1
C-O,[OH] (hydroxyl radical) + [CH]=C(CO)C1CC1,111.3
C-C,OC=[C]CO + [CH]1CC1,112.1

## OCC(=CF)C1CC1

bond,radicals formed,bond dissociation enthalpy (kcal/mol)
C-O,[OH] (hydroxyl radical) + [CH2]C(=CF)C1CC1,79.9
C-H,O[CH]C(=CF)C1CC1 + [H] (hydrogen atom),80.9
C-C,[CH2]O + FC=[C]C1CC1,96.0
C-H,OCC(=CF)[C]1CC1 + [H] (hydrogen atom),96.3
O-H,[O]CC(=CF)C1CC1 + [H] (hydrogen atom),105.4
C-H,OCC(=CF)C1[CH]C1 + [H] (hydrogen atom),108.3
C-C,OC[C]=CF + [CH]1CC1,112.0
C-H,OCC(=[C]F)C1CC1 + [H] (hydrogen atom),112.8
C-F,[CH]=C(CO)C1CC1 + [F] (fluorine atom),123.7

## OCC(=Cc1cccs1)C1CC1

bond,radicals formed,bond dissociation enthalpy (kcal/mol)
C-O,[OH] (hydroxyl radical) + [CH2]C(=Cc1cccs1)C1CC1,74.9
C-H,O[CH]C(=Cc1cccs1)C1CC1 + [H] (hydrogen atom),77.0
C-H,OCC(=Cc1cccs1)[C]1CC1 + [H] (hydrogen atom),90.1
C-C,[CH2]O + [C](=Cc1cccs1)C1CC1,93.1
C-H,OCC(=[C]c1cccs1)C1CC1 + [H] (hydrogen atom),100.6
O-H,[O]CC(=Cc1cccs1)C1CC1 + [H] (hydrogen atom),105.7
C-H,OCC(=Cc1cccs1)C1[CH]C1 + [H] (hydrogen atom),108.2
C-C,OC[C]=Cc1cccs1 + [CH]1CC1,108.7
C-H,OCC(=Cc1[c]ccs1)C1CC1 + [H] (hydrogen atom),114.5
C-H,OCC(=Cc1c[c]cs1)C1CC1 + [H] (hydrogen atom),115.2
C-H,OCC(=Cc1cc[c]s1)C1CC1 + [H] (hydrogen atom),117.6
C-C,[CH]=C(CO)C1CC1 + [c]1cccs1,122.2

## OCC=C(F)C1CC1

bond,radicals formed,bond dissociation enthalpy (kcal/mol)
C-O,[OH] (hydroxyl radical) + [CH2]C=C(F)C1CC1,78.6
C-H,O[CH]C=C(F)C1CC1 + [H] (hydrogen atom),79.0
C-H,OCC=C(F)[C]1CC1 + [H] (hydrogen atom),97.2
C-C,[CH2]O + [CH]=C(F)C1CC1,100.8
O-H,[O]CC=C(F)C1CC1 + [H] (hydrogen atom),105.4
C-H,OCC=C(F)C1[CH]C1 + [H] (hydrogen atom),109.4
C-H,OC[C]=C(F)C1CC1 + [H] (hydrogen atom),112.6
C-C,OCC=[C]F + [CH]1CC1,114.9
C-F,OCC=[C]C1CC1 + [F] (fluorine atom),122.3